Bond strengths (computed, gas phase, 298.15 K, some bonds left out, machine-learned potential, ±0.6 kcal/mol)

CN(C)CC(=O)OCC(F)(F)F:

bond: radicals formed | bond dissociation enthalpy (kcal/mol)
C-F: CN(C)CC(=O)OC[C](F)F + fluorine atom, [F] | 126.9
C-H: CN(C)CC(=O)O[CH]C(F)(F)F + hydrogen atom, [H] | 99.7
C-O: CN(C)C[C]=O + [O]CC(F)(F)F | 97.7
C-C: [CH2]OC(=O)CN(C)C + F[C](F)F | 96.4
C-H: [CH2]N(C)CC(=O)OCC(F)(F)F + hydrogen atom, [H] | 92.9
C-C: [CH2]N(C)C + O=[C]OCC(F)(F)F | 85.4
C-N: methyl radical, [CH3] + C[N]CC(=O)OCC(F)(F)F | 80.5
C-H: CN(C)[CH]C(=O)OCC(F)(F)F + hydrogen atom, [H] | 80.0
C-N: C[N]C + [CH2]C(=O)OCC(F)(F)F | 74.5

COCCc1cccc(-c2cccs2)c1:

C-C: COCCc1c[c]ccc1 + [c]1cccs1 | 123.5
C-H: COCCc1cccc(-c2cc[c]s2)c1 + hydrogen atom, [H] | 117.5
C-H: COCCc1cccc(-c2c[c]cs2)c1 + hydrogen atom, [H] | 115.4
C-H: COCCc1cccc(-c2[c]ccs2)c1 + hydrogen atom, [H] | 115.1
C-H: COCCc1[c]ccc(-c2cccs2)c1 + hydrogen atom, [H] | 113.1
C-H: COCCc1cc[c]c(-c2cccs2)c1 + hydrogen atom, [H] | 112.9
C-H: COCCc1c[c]cc(-c2cccs2)c1 + hydrogen atom, [H] | 112.6
C-H: COCCc1[c]c(-c2cccs2)ccc1 + hydrogen atom, [H] | 112.5
C-C: [CH2]COC + [c]1cccc(-c2cccs2)c1 | 103.8
C-H: [CH2]OCCc1cccc(-c2cccs2)c1 + hydrogen atom, [H] | 96.3
C-H: CO[CH]Cc1cccc(-c2cccs2)c1 + hydrogen atom, [H] | 95.1
C-H: COC[CH]c1cccc(-c2cccs2)c1 + hydrogen atom, [H] | 89.6
C-O: methoxy radical, C[O] + [CH2]Cc1cccc(-c2cccs2)c1 | 86.4
C-O: methyl radical, [CH3] + [O]CCc1cccc(-c2cccs2)c1 | 83.8
C-C: [CH2]OC + [CH2]c1cccc(-c2cccs2)c1 | 75.0

CC1SC(C(=O)Nc2ccncn2)CC1Cl:

C-H: CC1SC(C(=O)Nc2[c]cncn2)CC1Cl + hydrogen atom, [H] | 115.5
C-N: CC1SC(C([NH])=O)CC1Cl + [c]1ccncn1 | 112.5
N-H: CC1SC(C(=O)[N]c2ccncn2)CC1Cl + hydrogen atom, [H] | 110.1
C-H: CC1SC(C(=O)Nc2ccn[c]n2)CC1Cl + hydrogen atom, [H] | 109.4
C-H: CC1SC(C(=O)Nc2c[c]ncn2)CC1Cl + hydrogen atom, [H] | 108.1
C-H: [CH2]C1SC(C(=O)Nc2ccncn2)CC1Cl + hydrogen atom, [H] | 101.8
C-H: CC1SC(C(=O)Nc2ccncn2)[CH]C1Cl + hydrogen atom, [H] | 98.7
C-H: CC1SC(C(=O)Nc2ccncn2)C[C]1Cl + hydrogen atom, [H] | 98.4
C-N: CC1SC([C]=O)CC1Cl + [NH]c1ccncn1 | 93.7
C-H: C[C]1SC(C(=O)Nc2ccncn2)CC1Cl + hydrogen atom, [H] | 89.7
C-H: CC1S[C](C(=O)Nc2ccncn2)CC1Cl + hydrogen atom, [H] | 84.3
C-Cl: CC1[CH]CC(C(=O)Nc2ccncn2)S1 + chlorine atom, [Cl] | 83.8
C-C: methyl radical, [CH3] + O=C(Nc1ccncn1)C1CC(Cl)[CH]S1 | 81.4
C-C: CC1S[CH]CC1Cl + O=[C]Nc1ccncn1 | 80.8

COCC(O)CC(=O)CCC(=O)O:

C-O: COCC(O)CC(=O)CC[C]=O + hydroxyl radical, [OH] | 110.1
O-H: COCC(O)CC(=O)CCC([O])=O + hydrogen atom, [H] | 110.0
O-H: COCC([O])CC(=O)CCC(=O)O + hydrogen atom, [H] | 106.7
C-O: COC[CH]CC(=O)CCC(=O)O + hydroxyl radical, [OH] | 98.1
C-H: [CH2]OCC(O)CC(=O)CCC(=O)O + hydrogen atom, [H] | 96.9
C-H: COCC(O)CC(=O)C[CH]C(=O)O + hydrogen atom, [H] | 95.5
C-H: CO[CH]C(O)CC(=O)CCC(=O)O + hydrogen atom, [H] | 95.4
C-C: [CH2]CC(=O)CC(O)COC + O=[C]O | 94.9
C-H: COCC(O)[CH]C(=O)CCC(=O)O + hydrogen atom, [H] | 94.0
C-H: COCC(O)CC(=O)[CH]CC(=O)O + hydrogen atom, [H] | 93.6
C-H: COC[C](O)CC(=O)CCC(=O)O + hydrogen atom, [H] | 93.0
C-C: [CH2]C(O)COC + O=[C]CCC(=O)O | 86.9
C-O: methoxy radical, C[O] + [CH2]C(O)CC(=O)CCC(=O)O | 86.4
C-C: COCC(O)C[C]=O + [CH2]CC(=O)O | 86.3
C-O: methyl radical, [CH3] + [O]CC(O)CC(=O)CCC(=O)O | 84.2
C-C: [CH2]OC + O=C(O)CCC(=O)C[CH]O | 83.2
C-C: COC[CH]O + [CH2]C(=O)CCC(=O)O | 82.3
C-C: [CH2]C(=O)CC(O)COC + [CH2]C(=O)O | 81.7

CN(C)N1CCC(c2ccccc2)C1:

C-H: CN(C)N1CCC(c2cc[c]cc2)C1 + hydrogen atom, [H] | 112.8
C-H: CN(C)N1CCC(c2c[c]ccc2)C1 + hydrogen atom, [H] | 112.3
C-H: CN(C)N1CCC(c2[c]cccc2)C1 + hydrogen atom, [H] | 112.3
C-C: CN(C)N1C[CH]CC1 + phenyl radical, [c]1ccccc1 | 100.7
C-H: CN(C)N1C[CH]C(c2ccccc2)C1 + hydrogen atom, [H] | 97.7
C-H: [CH2]N(C)N1CCC(c2ccccc2)C1 + hydrogen atom, [H] | 93.0
C-H: CN(C)N1[CH]CC(c2ccccc2)C1 + hydrogen atom, [H] | 90.8
C-H: CN(C)N1[CH]C(c2ccccc2)CC1 + hydrogen atom, [H] | 90.3
C-H: CN(C)N1CC[C](c2ccccc2)C1 + hydrogen atom, [H] | 84.5
C-N: methyl radical, [CH3] + C[N]N1CCC(c2ccccc2)C1 | 62.7
N-N: C[N]C + c1ccc(C2CC[N]C2)cc1 | 54.5

C#CCCC(O)=CC:

C-H: [C]#CCCC(O)=CC + hydrogen atom, [H] | 133.5
C-C: [C]#C + [CH2]CC(O)=CC | 125.9
C-H: C#CCCC(O)=[C]C + hydrogen atom, [H] | 110.3
C-O: C#CCC[C]=CC + hydroxyl radical, [OH] | 109.4
C-C: [CH]=C(O)CCC#C + methyl radical, [CH3] | 103.0
C-C: C#CC[CH2] + CC=[C]O | 103.0
C-H: C#C[CH]CC(O)=CC + hydrogen atom, [H] | 89.5
C-H: C#CC[CH]C(O)=CC + hydrogen atom, [H] | 89.0
C-H: C#CCCC(O)=C[CH2] + hydrogen atom, [H] | 85.6
O-H: C#CCCC([O])=CC + hydrogen atom, [H] | 80.5
C-C: C#C[CH2] + [CH2]C(O)=CC | 65.5

O=C1CCC(c2ccco2)N1:

C-H: O=C1CCC(c2[c]cco2)N1 + hydrogen atom, [H] | 120.6
C-H: O=C1CCC(c2c[c]co2)N1 + hydrogen atom, [H] | 120.0
C-H: O=C1CCC(c2cc[c]o2)N1 + hydrogen atom, [H] | 119.9
N-H: O=C1CCC(c2ccco2)[N]1 + hydrogen atom, [H] | 110.1
C-C: O=C1CC[CH]N1 + [c]1ccco1 | 105.8
C-H: O=C1C[CH]C(c2ccco2)N1 + hydrogen atom, [H] | 99.3
C-H: O=C1[CH]CC(c2ccco2)N1 + hydrogen atom, [H] | 96.2
C-H: O=C1CC[C](c2ccco2)N1 + hydrogen atom, [H] | 80.7